Calculated torsional energies (gas phase, the rest relaxed at each angle, atoms numbered as in the SMILES, hydrogens last, machine-learned potential, ±0.4 kJ/mol):

O=[N+]([O-])CO[SiH3]:

| N2-C4-O5-Si6 angle (degrees) | relative energy (kJ/mol) |
| --- | --- |
| -150 | 15 |
| -120 | 12 |
| -90 | 5 |
| -60 | 0 |
| -30 | 3 |
| 0 | 5 |
| 30 | 3 |
| 60 | 0 |
| 90 | 5 |
| 120 | 12 |
| 150 | 15 |
| 180 | 16 |

C=NCC#CC:

| C1-N2-C3-C4 angle (degrees) | relative energy (kJ/mol) |
| --- | --- |
| -150 | 12 |
| -120 | 8 |
| -90 | 11 |
| -60 | 13 |
| -30 | 5 |
| 0 | 0 |
| 30 | 5 |
| 60 | 13 |
| 90 | 11 |
| 120 | 8 |
| 150 | 12 |
| 180 | 17 |

C=CS(C)(=O)=O:

| C1-C2-S3-C4 angle (degrees) | relative energy (kJ/mol) |
| --- | --- |
| -150 | 8 |
| -120 | 0 |
| -90 | 3 |
| -60 | 11 |
| -30 | 12 |
| 0 | 10 |
| 30 | 12 |
| 60 | 11 |
| 90 | 3 |
| 120 | 0 |
| 150 | 8 |
| 180 | 16 |

CC#CN1C[C@@H]1OC(C)=O:

| C6-O7-C8-C9 angle (degrees) | relative energy (kJ/mol) |
| --- | --- |
| -150 | 12 |
| -120 | 39 |
| -90 | 51 |
| -60 | 38 |
| -30 | 23 |
| 0 | 18 |
| 30 | 22 |
| 60 | 34 |
| 90 | 39 |
| 120 | 27 |
| 150 | 8 |
| 180 | 0 |

C[S@@](=O)[C@@H]1C(=O)N[C@@H]1C=O:

| C1-S2-C4-C5 angle (degrees) | relative energy (kJ/mol) |
| --- | --- |
| -150 | 33 |
| -120 | 32 |
| -90 | 13 |
| -60 | 0 |
| -30 | 8 |
| 0 | 8 |
| 30 | 1 |
| 60 | 14 |
| 90 | 31 |
| 120 | 41 |
| 150 | 33 |
| 180 | 25 |

O[C@@H]1CN1:

| H5-O1-C2-C3 angle (degrees) | relative energy (kJ/mol) |
| --- | --- |
| -150 | 14 |
| -120 | 13 |
| -90 | 10 |
| -60 | 10 |
| -30 | 10 |
| 0 | 7 |
| 30 | 3 |
| 60 | 0 |
| 90 | 1 |
| 120 | 2 |
| 150 | 4 |
| 180 | 9 |